Isomers, computed (gas phase, 298.15 K)

C11H20N6O3 (±0.3 kcal/mol):

isomer: relative enthalpy (kcal/mol)
CN[C@H](NC(C)=O)C(C)(C)n1nncc1/C(=N/O)OC: 3.3
CN[C@H](NC(C)=O)C(C)(C)n1nncc1/C(=N\O)OC: 0.0

C12H13N7O3S (±1 kcal/mol):

COc1ncc(NS(=O)(=O)c2ccnnc2C(C)(C)C#N)nn1: 40.2
COc1cc(NS(=O)(=O)c2ccnnc2)cc2nnn(CN)c12: 33.1
COc1ncc2c(n1)CS[C@H](N(C)c1cnc(C(N)=O)nn1)O2: 0.0